Calculated conformers (gas phase, atoms numbered as in the SMILES, hydrogens last, machine-learned potential, ±0.4 kJ/mol):

**C=CC/C=C/C(=O)Cc1ccc(Cl)cc1**

conformer	shape	ΔE (kJ/mol)
1	C1-C2-C3-C4 11°; C2-C3-C4-C5 -117°; C4-C5-C6-O7 179°; C5-C6-C8-C9 -71°; C6-C8-C9-C10 129°	0.00
2	C1-C2-C3-C4 -117°; C2-C3-C4-C5 10°; C4-C5-C6-O7 2°; C5-C6-C8-C9 -65°; C6-C8-C9-C10 -63°	3.23
3	C1-C2-C3-C4 -116°; C2-C3-C4-C5 -120°; C4-C5-C6-O7 177°; C5-C6-C8-C9 79°; C6-C8-C9-C10 52°	3.24
4	C1-C2-C3-C4 115°; C2-C3-C4-C5 -9°; C4-C5-C6-O7 3°; C5-C6-C8-C9 -71°; C6-C8-C9-C10 -63°	3.84
5	C1-C2-C3-C4 118°; C2-C3-C4-C5 -7°; C4-C5-C6-O7 -176°; C5-C6-C8-C9 -79°; C6-C8-C9-C10 -52°	4.08

**O=C[C@H]1CCC=C1C(F)(F)F**

conformer	shape	ΔE (kJ/mol)
1	O1-C2-C3-C4 -2°; C6-C7-C8-F9 -121°	0.00
2	O1-C2-C3-C4 -94°; C6-C7-C8-F9 -116°	4.71

**CP(C)[C@H]1CC[C@H]1CN**

conformer	shape	ΔE (kJ/mol)
1	C1-P2-C4-C5 65°; C6-C7-C8-N9 174°; C7-C8-N9-H24 157°	0.00
2	C1-P2-C4-C5 78°; C6-C7-C8-N9 -172°; C7-C8-N9-H24 -62°	2.90
3	C1-P2-C4-C5 75°; C6-C7-C8-N9 -76°; C7-C8-N9-H24 63°	3.74
4	C1-P2-C4-C5 -33°; C6-C7-C8-N9 -75°; C7-C8-N9-H24 -60°	7.28
5	C1-P2-C4-C5 -33°; C6-C7-C8-N9 -66°; C7-C8-N9-H24 57°	7.46